Calculated acidities (isolated molecules, 298.15 K, machine-learned potential, ±0.6 kcal/mol)

NC(=O)COC(=O)C(N)Cc1ccccc1

| ion formed | atom | deprotonation enthalpy (kcal/mol) |
| --- | --- | --- |
| [NH-]C(=O)COC(=O)C(N)Cc1ccccc1 | N | 351.5 |
| NC(=O)COC(=O)[C-](N)Cc1ccccc1 | C | 354.7 |
| [NH-]C(Cc1ccccc1)C(=O)OCC(N)=O | N | 361.5 |
| NC(=O)[CH-]OC(=O)C(N)Cc1ccccc1 | C | 364.7 |

CC(=O)N1CCC(O)CC1

| ion formed | atom | deprotonation enthalpy (kcal/mol) |
| --- | --- | --- |
| CC(=O)N1CCC([O-])CC1 | O | 364.9 |
| [CH2-]C(=O)N1CCC(O)CC1 | C | 372.8 |